Calculated enthalpies of homolysis (gas phase, 298.15 K, some bonds left out, from a machine-learned potential, ±2 kJ/mol):

COCc1ccncn1

| bond | radicals formed | enthalpy of homolysis (kJ/mol) |
| --- | --- | --- |
| C-H | COCc1[c]cncn1 + hydrogen atom ([H]) | 483.1 |
| C-H | COCc1ccn[c]n1 + hydrogen atom ([H]) | 454.8 |
| C-H | COCc1c[c]ncn1 + hydrogen atom ([H]) | 446.8 |
| C-H | [CH2]OCc1ccncn1 + hydrogen atom ([H]) | 405.7 |
| C-C | [CH2]OC + [c]1ccncn1 | 402.1 |
| C-O | methyl radical ([CH3]) + [O]Cc1ccncn1 | 351.3 |
| C-H | CO[CH]c1ccncn1 + hydrogen atom ([H]) | 349.1 |
| C-O | methoxy radical (C[O]) + [CH2]c1ccncn1 | 316.0 |

[SiH3]c1ccc(Br)o1

| bond | radicals formed | enthalpy of homolysis (kJ/mol) |
| --- | --- | --- |
| C-H | [SiH3]c1c[c]c(Br)o1 + hydrogen atom ([H]) | 506.5 |
| C-H | [SiH3]c1[c]cc(Br)o1 + hydrogen atom ([H]) | 499.1 |
| C-Si | [SiH3] + Brc1cc[c]o1 | 452.1 |
| Si-H | [SiH2]c1ccc(Br)o1 + hydrogen atom ([H]) | 378.5 |
| C-Br | [SiH3]c1cc[c]o1 + bromine atom ([Br]) | 358.7 |

C1COCCC2CCC2C1

| bond | radicals formed | enthalpy of homolysis (kJ/mol) |
| --- | --- | --- |
| C-H | [CH]1CC2CCOCCCC12 + hydrogen atom ([H]) | 422.3 |
| C-H | [CH]1CC2CCCOCCC12 + hydrogen atom ([H]) | 422.0 |
| C-H | [CH]1COCCCC2CCC12 + hydrogen atom ([H]) | 414.2 |
| C-H | C1COCC[C]2CCC2C1 + hydrogen atom ([H]) | 414.0 |
| C-H | [CH]1COCCC2CCC2C1 + hydrogen atom ([H]) | 412.2 |
| C-H | C1COCCC2CC[C]2C1 + hydrogen atom ([H]) | 411.0 |
| C-H | [CH]1CCOCCC2CCC12 + hydrogen atom ([H]) | 405.5 |
| C-H | [CH]1CC2CCC2CCCO1 + hydrogen atom ([H]) | 401.9 |
| C-H | [CH]1CCC2CCC2CCO1 + hydrogen atom ([H]) | 392.8 |

COc1cc(CN)nc([N+](=O)[O-])n1

| bond | radicals formed | enthalpy of homolysis (kJ/mol) |
| --- | --- | --- |
| C-H | COc1[c]c(CN)nc([N+](=O)[O-])n1 + hydrogen atom ([H]) | 488.4 |
| C-O | methoxy radical (C[O]) + NCc1c[c]nc([N+](=O)[O-])n1 | 453.4 |
| C-H | [CH2]Oc1cc(CN)nc([N+](=O)[O-])n1 + hydrogen atom ([H]) | 417.8 |
| N-H | COc1cc(C[NH])nc([N+](=O)[O-])n1 + hydrogen atom ([H]) | 416.7 |
| C-C | COc1c[c]nc([N+](=O)[O-])n1 + [CH2]N | 402.2 |
| C-O | methyl radical ([CH3]) + NCc1cc([O])nc([N+](=O)[O-])n1 | 350.2 |
| C-N | [CH2]c1cc(OC)nc([N+](=O)[O-])n1 + amino radical ([NH2]) | 321.2 |
| C-H | COc1cc([CH]N)nc([N+](=O)[O-])n1 + hydrogen atom ([H]) | 313.4 |

CC(C)(C)COCF

| bond | radicals formed | enthalpy of homolysis (kJ/mol) |
| --- | --- | --- |
| C-F | [CH2]OCC(C)(C)C + fluorine atom ([F]) | 484.8 |
| C-H | [CH2]C(C)(C)COCF + hydrogen atom ([H]) | 429.1 |
| C-H | CC(C)(C)CO[CH]F + hydrogen atom ([H]) | 414.5 |
| C-H | CC(C)(C)[CH]OCF + hydrogen atom ([H]) | 410.1 |
| C-O | CC(C)(C)C[O] + [CH2]F | 391.4 |
| C-C | methyl radical ([CH3]) + C[C](C)COCF | 369.2 |
| C-C | tert-butyl radical (C[C](C)C) + [CH2]OCF | 362.4 |
| C-O | [CH2]C(C)(C)C + [O]CF | 357.9 |

Cc1ccc(-c2cccnc2C(=O)O)cc1

| bond | radicals formed | enthalpy of homolysis (kJ/mol) |
| --- | --- | --- |
| C-C | Cc1cc[c]cc1 + O=C(O)c1[c]cccn1 | 489.9 |
| C-H | Cc1ccc(-c2c[c]cnc2C(=O)O)cc1 + hydrogen atom ([H]) | 476.1 |
| C-H | Cc1ccc(-c2[c]ccnc2C(=O)O)cc1 + hydrogen atom ([H]) | 473.1 |
| C-H | Cc1[c]cc(-c2cccnc2C(=O)O)cc1 + hydrogen atom ([H]) | 471.7 |
| C-H | Cc1c[c]c(-c2cccnc2C(=O)O)cc1 + hydrogen atom ([H]) | 471.5 |
| O-H | Cc1ccc(-c2cccnc2C([O])=O)cc1 + hydrogen atom ([H]) | 464.4 |
| C-O | Cc1ccc(-c2cccnc2[C]=O)cc1 + hydroxyl radical ([OH]) | 462.8 |
| C-H | Cc1ccc(-c2cc[c]nc2C(=O)O)cc1 + hydrogen atom ([H]) | 456.2 |
| C-C | methyl radical ([CH3]) + O=C(O)c1ncccc1-c1cc[c]cc1 | 433.8 |
| C-C | Cc1ccc(-c2[c]nccc2)cc1 + O=[C]O | 408.3 |
| C-H | [CH2]c1ccc(-c2cccnc2C(=O)O)cc1 + hydrogen atom ([H]) | 373.1 |

COc1cncc(C)c1

| bond | radicals formed | enthalpy of homolysis (kJ/mol) |
| --- | --- | --- |
| C-H | COc1[c]c(C)cnc1 + hydrogen atom ([H]) | 468.4 |
| C-H | COc1cn[c]c(C)c1 + hydrogen atom ([H]) | 449.7 |
| C-H | COc1[c]ncc(C)c1 + hydrogen atom ([H]) | 441.9 |
| C-C | COc1c[c]cnc1 + methyl radical ([CH3]) | 432.7 |
| C-O | methoxy radical (C[O]) + Cc1c[c]cnc1 | 423.5 |
| C-H | [CH2]Oc1cncc(C)c1 + hydrogen atom ([H]) | 408.9 |
| C-H | [CH2]c1cncc(OC)c1 + hydrogen atom ([H]) | 375.0 |
| C-O | methyl radical ([CH3]) + Cc1cncc([O])c1 | 272.4 |

COC(=O)C(C)CCC(N)=O

| bond | radicals formed | enthalpy of homolysis (kJ/mol) |
| --- | --- | --- |
| N-H | COC(=O)C(C)CCC([NH])=O + hydrogen atom ([H]) | 472.1 |
| C-H | [CH2]C(CCC(N)=O)C(=O)OC + hydrogen atom ([H]) | 428.6 |
| C-O | methoxy radical (C[O]) + CC([C]=O)CCC(N)=O | 422.2 |
| C-N | COC(=O)C(C)CC[C]=O + amino radical ([NH2]) | 418.4 |
| C-H | [CH2]OC(=O)C(C)CCC(N)=O + hydrogen atom ([H]) | 417.3 |
| C-H | COC(=O)C(C)[CH]CC(N)=O + hydrogen atom ([H]) | 415.7 |
| C-H | COC(=O)C(C)C[CH]C(N)=O + hydrogen atom ([H]) | 398.9 |
| C-C | CO[C]=O + C[CH]CCC(N)=O | 395.7 |
| C-H | COC(=O)[C](C)CCC(N)=O + hydrogen atom ([H]) | 382.0 |
| C-C | [CH2]CC(C)C(=O)OC + N[C]=O | 374.7 |
| C-C | [CH2]C(C)C(=O)OC + [CH2]C(N)=O | 372.4 |
| C-O | methyl radical ([CH3]) + CC(CCC(N)=O)C([O])=O | 368.5 |
| C-C | COC(=O)[CH]CCC(N)=O + methyl radical ([CH3]) | 353.3 |
| C-C | C[CH]C(=O)OC + [CH2]CC(N)=O | 352.9 |